## Reaction energies, computed (gas phase, 298.15 K, ±0.7 kcal/mol)

| reaction | type | reaction enthalpy (kcal/mol) | Gibbs energy of reaction (kcal/mol) |
| --- | --- | --- | --- |
| CC(OO)c1ccc(F)cc1 + nitric acid, O[N+](=O)[O-] -> CC(OO)c1ccc(F)cc1[N+](=O)[O-] + water, O | nitration of the aromatic ring with nitric acid | -26.7 | -24.8 |
| CC(OO)c1ccc(F)cc1 -> CC(=O)c1ccc(F)cc1 + water, O | loss of water from the hydroperoxide | -63.3 | -74.3 |
| O=C1C=CC(=O)C([SiH3])=C1 + hydrogen, [H][H] -> O=C1C=C([SiH3])C(=O)CC1 | hydrogenation of the C=C bond | -24.8 | -16.4 |
| O=C1C=CC(=O)C([SiH3])=C1 + bromine, BrBr -> O=C1C=C([SiH3])C(=O)C(Br)C1Br | addition of bromine to the C=C bond | -19.4 | -8.1 |
| CC(CCc1ccccc1)C[Si](C)(C)C + chlorine, ClCl -> CC(CCc1ccccc1)C[Si](C)(C)CCl + hydrogen chloride, Cl | chlorination of a saturated carbon | -24.7 | -24.8 |
| CC(CCc1ccccc1)C[Si](C)(C)C + chlorine, ClCl -> CC(CCc1cccc(Cl)c1)C[Si](C)(C)C + hydrogen chloride, Cl | chlorination of the aromatic ring | -29.8 | -29.2 |
| O=Cc1ccc2cccnc2c1 + water, O -> OC(O)c1ccc2cccnc2c1 | hydration of the carbonyl group | -3.1 | 8.2 |
| O=Cc1ccc2cccnc2c1 + hydrogen cyanide, C#N -> N#CC(O)c1ccc2cccnc2c1 | addition of hydrogen cyanide to the carbonyl group | -8.0 | 2.8 |
| CC(C)(C)C(CCl)CCC(N)=O -> C=C(CCC(N)=O)C(C)(C)C + hydrogen chloride, Cl | loss of hydrogen chloride | 12.2 | 1.1 |
| CC(C)(C)C(CCl)CCC(N)=O + water, O -> CC(C)(C)C(CO)CCC(N)=O + hydrogen chloride, Cl | exchange of chlorine for hydroxyl | 5.2 | 6.1 |
| C#CCN=CCC=C + hydrogen chloride, Cl -> C#CCN=CCCCCl | addition of hydrogen chloride to the C=C bond | -16.5 | -5.3 |
| C#CCN=CCC=C + methane, C -> C#CCN=CCC + ethylene, C=C | exchange of groups with methane | 3.4 | 2.5 |